Electron affinities of radicals, computed (gas phase, 298.15 K, from a machine-learned potential, ±2 kJ/mol):

radical: anion, electron affinity (kJ/mol)
CC(=O)C1CCC(C[NH])C1: CC(=O)C1CCC(C[NH-])C1, 102.6
CC(=O)[C]1CCC(CN)C1: CC(=O)[C-]1CCC(CN)C1, 144.4
[CH2]C(=O)C1CCC(CN)C1: [CH2-]C(=O)C1CCC(CN)C1, 203.2
[CH2]S(=O)(=O)CC(=O)N=CN(C)C: [CH2-]S(=O)(=O)CC(=O)N=CN(C)C, 229.6
CN(C)C=NC(=O)[CH]S(C)(=O)=O: CN(C)C=NC(=O)[CH-]S(C)(=O)=O, 280.4